Geometry and vibrations, computed (gas phase, Å, at the energy minimum)

NC(=O)COCCF, C4H8FNO2:

Harmonic vibrations (cm^-1): 60, 62, 97, 183, 266, 302, 343, 361, 466, 524, 538, 608, 691, 871, 874, 898, 1026, 1073, 1093, 1100, 1146, 1182, 1270, 1288, 1317, 1365, 1399, 1409, 1452, 1485, 1506, 1508, 1618, 1771, 3008, 3050, 3057, 3076, 3121, 3136, 3592, 3734
Zero-point energy: 81.4 kcal/mol
Entropy at 298.15 K (vibrations below 60 cm^-1 counted as 60): 387.6 J/(mol K)
Rotational constants (GHz): 4.018, 1.184, 0.995

16
NC(=O)COCCF
H 2.3683 -1.4837 0.4539
N -0.7899 0.8482 -1.6132
O -0.1178 -0.9854 0.2246
H 0.6928 -0.4211 2.0440
H 0.0650 0.3206 -1.6172
C 2.1512 -0.4178 0.4864
F 2.2718 0.0750 -0.8085
H -2.0820 -1.3811 -0.0303
C 0.7566 -0.1712 0.9795
H 2.8804 0.0968 1.1098
H -1.7549 -0.2231 1.2622
H -0.9410 1.5799 -2.2819
O -2.8041 1.2107 -0.6275
C -1.4553 -0.5403 0.2612
H 0.5109 0.8876 0.8555
C -1.7519 0.6047 -0.6988

C=C(CO/C=C/P(C)C)C(=O)OC, C9H15O3P:

Harmonic vibrations (cm^-1): 31, 33, 54, 60, 91, 114, 143, 150, 167, 197, 201, 233, 235, 270, 282, 323, 358, 359, 380, 390, 492, 577, 661, 689, 707, 722, 800, 834, 840, 849, 872, 889, 941, 963, 968, 977, 982, 1011, 1047, 1054, 1184, 1186, 1211, 1228, 1264, 1267, 1314, 1328, 1353, 1367, 1433, 1446, 1466, 1468, 1477, 1482, 1485, 1497, 1503, 1509, 1652, 1693, 1769, 3023, 3025, 3025, 3065, 3067, 3110, 3111, 3129, 3129, 3148, 3150, 3175, 3183, 3195, 3275
Zero-point energy: 143.4 kcal/mol
Entropy at 298.15 K (vibrations below 60 cm^-1 counted as 60): 537.7 J/(mol K)
Rotational constants (GHz): 1.679, 0.222, 0.207

28
C=C(CO/C=C/P(C)C)C(=O)OC
H -0.3721 3.0923 -1.7278
H -2.5518 -0.9961 3.6752
H 0.7006 -0.0682 -6.3000
C -0.1652 2.3443 -2.4771
H -0.8357 -0.1936 -0.6263
H -0.0429 -0.7472 1.4586
H -0.1556 -1.3132 -5.3475
H -1.2855 -2.2004 3.3622
H -1.6285 -1.6704 5.0203
C -0.3705 1.3445 1.4652
C -0.2310 0.1455 2.0459
H 1.2558 -1.8098 3.5522
C -0.0508 0.5616 -0.7200
H 2.0449 -0.2957 4.0386
O 0.3760 0.4453 -4.3806
C -1.5677 -1.3471 3.9811
H -0.5596 2.2356 2.0487
P -0.3553 0.0286 3.8430
H 1.1672 -1.2532 5.2344
O -0.3069 1.6461 0.1497
H 0.8939 0.0792 -0.4554
C 1.1741 -0.9305 4.1933
H 1.5835 -1.0746 -5.1175
C 0.0115 1.0696 -2.1281
C 0.6446 -0.5779 -5.3456
C 0.2939 0.0030 -3.1199
H -0.1026 2.6394 -3.5127
O 0.4360 -1.1572 -2.8099

C=C(CO/C=C\P(C)C)C(=O)OC, C9H15O3P:

Harmonic vibrations (cm^-1): 32, 44, 57, 70, 105, 134, 152, 170, 181, 199, 220, 225, 235, 280, 294, 314, 354, 383, 415, 477, 487, 643, 668, 694, 706, 724, 758, 775, 827, 833, 849, 891, 917, 944, 967, 969, 972, 975, 1043, 1056, 1140, 1186, 1195, 1232, 1296, 1310, 1315, 1327, 1336, 1410, 1419, 1428, 1464, 1466, 1475, 1478, 1480, 1492, 1495, 1508, 1651, 1696, 1787, 3023, 3025, 3066, 3069, 3107, 3111, 3113, 3119, 3129, 3130, 3149, 3163, 3182, 3182, 3263
Zero-point energy: 143.6 kcal/mol
Entropy at 298.15 K (vibrations below 60 cm^-1 counted as 60): 525.2 J/(mol K)
Rotational constants (GHz): 0.866, 0.534, 0.436

28
C=C(CO/C=C\P(C)C)C(=O)OC
H -1.0482 2.5997 2.6656
H -1.9536 -0.9571 1.3219
H 2.7122 -0.8023 -1.1235
O -1.1926 -1.5394 -2.1796
H -0.5386 -3.0258 -0.2530
C -0.8797 2.6438 1.5882
H 1.6640 0.4950 -0.5459
H 0.4764 0.6816 3.1053
H -2.0826 0.2135 2.6540
O 2.4481 -0.7999 0.8616
H 2.3991 -0.5216 2.8218
C 0.3373 -2.4572 0.0228
C 0.7021 -1.4100 -0.7165
P -0.5666 0.9791 0.8757
H 0.8999 -2.7428 0.8988
C -0.2320 0.2487 -3.8324
H 0.3912 0.9793 -4.3341
H -0.4226 -0.6046 -4.4776
O 0.5068 -0.1576 -2.6767
C 1.9101 -0.5591 -0.4288
C 0.6855 0.4240 2.0693
H -1.1796 0.6889 -3.5336
C -2.0225 0.1009 1.5704
C 1.8215 -0.2796 1.9389
H -1.7589 3.0755 1.1103
H -0.0286 3.2928 1.3891
H -2.9303 0.5000 1.1182
C -0.1178 -1.0660 -1.9100

C1CC[C@@]2(CCCC3CCNCC3)CCCC[C@H]2C1, C18H33N:

Harmonic vibrations (cm^-1): 18, 27, 50, 79, 105, 134, 147, 162, 175, 189, 223, 236, 241, 269, 314, 336, 357, 366, 382, 404, 426, 445, 464, 469, 492, 503, 543, 556, 590, 624, 718, 740, 774, 791, 801, 812, 815, 832, 842, 864, 885, 898, 910, 920, 927, 943, 968, 979, 998, 1002, 1013, 1016, 1034, 1035, 1039, 1066, 1073, 1078, 1081, 1103, 1116, 1122, 1126, 1137, 1148, 1150, 1182, 1189, 1194, 1204, 1206, 1225, 1251, 1264, 1270, 1284, 1290, 1290, 1300, 1308, 1317, 1323, 1326, 1332, 1345, 1350, 1360, 1366, 1366, 1368, 1373, 1379, 1382, 1388, 1389, 1392, 1397, 1405, 1406, 1409, 1412, 1472, 1481, 1485, 1488, 1489, 1490, 1492, 1493, 1496, 1500, 1500, 1501, 1506, 1509, 1513, 1518, 2981, 2992, 3000, 3001, 3005, 3008, 3014, 3018, 3021, 3022, 3023, 3024, 3025, 3027, 3031, 3035, 3039, 3042, 3052, 3059, 3062, 3065, 3067, 3070, 3071, 3071, 3077, 3079, 3084, 3085, 3086, 3091, 3500
Zero-point energy: 307.5 kcal/mol
Entropy at 298.15 K (vibrations below 60 cm^-1 counted as 60): 570.1 J/(mol K)
Rotational constants (GHz): 0.775, 0.145, 0.135

52
C1CC[C@@]2(CCCC3CCNCC3)CCCC[C@H]2C1
H 2.6331 2.0233 0.7014
C -0.6382 -0.1534 -0.2995
H -6.2782 -0.3008 -0.1391
C 1.9514 0.9124 2.9923
C -4.8769 -1.7584 -0.3069
H 2.8116 -2.1360 -1.9397
H -1.5872 1.2859 -1.5748
C -4.1958 0.7027 -1.6448
C 0.5751 0.7322 -0.0412
H -2.1335 1.3456 0.0888
H -2.7804 -0.8793 -1.8834
H 4.2773 -0.1959 -2.5346
H -0.8722 -0.7347 0.5946
C -1.8571 0.6589 -0.7189
H 2.0279 -1.1398 2.4058
H 4.6619 -0.8162 -0.9390
H -0.4097 -0.8765 -1.0873
C 2.6214 -1.1503 -1.5117
H -5.2101 -0.8032 -2.7978
C 3.6027 1.0664 -0.9241
C 3.4799 1.0356 2.9581
C 1.7965 0.0466 0.6000
C 3.0055 1.0146 0.4864
H 1.2472 -1.9434 -0.0284
H 1.4913 1.8430 2.6522
N -5.9318 -0.9191 -0.8636
C -3.0767 -0.1773 -1.0926
H -5.2794 -2.2941 0.5528
H -3.8410 -0.3156 0.9102
H -2.8581 -1.6979 0.4397
H -6.2476 0.5306 -2.3201
C 3.8891 -0.3059 -1.5209
H 2.9034 -1.7906 0.4999
H 1.6072 0.7566 4.0152
H 4.9611 1.2392 1.3833
H 3.7730 2.0499 3.2332
H 0.4381 -0.4357 2.2291
H -3.8482 1.2373 -2.5327
C 2.1215 -1.2916 -0.0809
C 4.0360 0.6895 1.5666
H 0.2774 1.5556 0.6179
H -4.4543 1.4593 -0.8957
H 4.2950 -0.3705 1.5190
H 4.5132 1.6693 -0.8950
C -5.4394 -0.1161 -1.9781
H 1.8604 -0.6742 -2.1374
H 3.9164 0.3698 3.7046
C 1.5020 -0.2321 2.0946
H 0.8659 1.1992 -0.9856
H 2.9112 1.5885 -1.5906
C -3.6126 -0.9952 0.0808
H -4.6250 -2.5086 -1.0620

CCO[C@H]1C[C@H](F)CC[C@H]1S(=O)(=O)NCC(=O)c1ccccc1, C16H22FNO4S:

Harmonic vibrations (cm^-1): 7, 19, 31, 53, 63, 71, 88, 96, 108, 120, 144, 164, 176, 192, 218, 224, 259, 271, 294, 299, 324, 330, 376, 390, 406, 418, 421, 440, 486, 503, 510, 551, 578, 583, 623, 624, 665, 674, 701, 710, 762, 768, 796, 807, 824, 849, 864, 894, 909, 943, 950, 962, 982, 1000, 1002, 1005, 1010, 1018, 1019, 1050, 1056, 1073, 1092, 1102, 1105, 1152, 1153, 1164, 1170, 1176, 1184, 1189, 1192, 1202, 1226, 1254, 1262, 1265, 1299, 1311, 1332, 1336, 1343, 1352, 1359, 1367, 1377, 1385, 1389, 1403, 1410, 1414, 1419, 1443, 1454, 1478, 1485, 1490, 1493, 1496, 1498, 1504, 1532, 1532, 1630, 1649, 1748, 2983, 2996, 2999, 3048, 3049, 3051, 3062, 3063, 3068, 3084, 3101, 3113, 3119, 3126, 3128, 3139, 3185, 3193, 3201, 3209, 3214, 3526
Zero-point energy: 233.3 kcal/mol
Entropy at 298.15 K (vibrations below 60 cm^-1 counted as 60): 653.6 J/(mol K)
Rotational constants (GHz): 0.475, 0.124, 0.112

45
CCO[C@H]1C[C@H](F)CC[C@H]1S(=O)(=O)NCC(=O)c1ccccc1
C 2.6402 1.8305 -0.4529
C -1.4489 -0.5762 3.3291
H 3.5993 2.3464 -0.4616
H -0.4588 -1.0620 1.4791
C 2.0864 1.7964 0.9504
H 1.3786 -3.9327 -6.0071
C 0.3002 0.8126 2.1789
H -0.8394 -2.9105 -2.5026
H -2.1736 0.2915 5.1638
C 0.2171 -1.2822 -3.4445
H 1.3564 0.1164 -4.5875
O -2.5902 1.6800 1.2770
H -0.8124 2.6276 2.4830
F 0.3110 0.9520 5.0942
N -1.5127 0.5514 -0.6116
H 1.9937 2.8092 1.3502
C -0.1933 -2.6101 -3.3152
C -1.1032 -0.6346 -1.3315
C -0.1998 -0.2278 -2.4802
O 0.1871 0.9180 -2.5814
C 0.2268 -3.5624 -4.2366
O 0.8115 1.1688 0.9062
C 1.0500 -0.9164 -4.5042
H -0.8185 1.2905 -0.6487
C -1.8464 0.6264 4.1801
H -0.6867 -1.1515 3.8579
C 1.4654 -1.8674 -5.4236
H -2.6726 1.1648 3.7158
H 0.7935 2.6265 3.2298
C -0.8513 -0.1718 1.9754
C 1.0546 -3.1917 -5.2900
H -1.9796 -1.1617 -1.7055
H 1.9563 2.3495 -1.1210
S -2.1582 0.3811 0.8669
H 2.7835 0.8210 -0.8337
H 2.7427 1.2288 1.6195
H -2.3017 -1.2327 3.1673
C -0.0886 2.0206 3.0253
H -0.0936 -4.5889 -4.1332
H -0.9963 2.4612 4.9284
H 2.1077 -1.5809 -6.2440
H -0.5360 -1.3420 -0.7136
C -0.6938 1.5910 4.3467
O -3.0793 -0.7102 0.7838
H 1.0729 0.2514 2.7212